Acidities (calculated, gas phase, 298.15 K, ±2 kJ/mol)

CCN1CCC(C=O)C1

{"ion_formed": "CCN1CC[C-](C=O)C1", "atom": "C", "deprotonation_enthalpy_kj_per_mol": 1518.2}

CCN1CCC(CN)C1

{"ion_formed": "CCN1CCC(C[NH-])C1", "atom": "N", "deprotonation_enthalpy_kj_per_mol": 1642.8}

CCN1CCC(CO)C1

{"ion_formed": "CCN1CCC(C[O-])C1", "atom": "O", "deprotonation_enthalpy_kj_per_mol": 1567.4}

CCN1CCC(N)C1

{"ion_formed": "CCN1CCC([NH-])C1", "atom": "N", "deprotonation_enthalpy_kj_per_mol": 1642.8}